# Deprotonation enthalpies, computed (gas phase, 298.15 K, from a machine-learned potential, ±0.02 eV)

## CCc1ccc(CO)cn1

{"ion_formed": "CCc1ccc(C[O-])cn1", "atom": "O", "deprotonation_enthalpy_ev": 15.848}

## CC(C)CNC[N+](=O)[O-]

{"ion_formed": "CC(C)CN[CH-][N+](=O)[O-]", "atom": "C", "deprotonation_enthalpy_ev": 15.393}